Enthalpies of homolysis, computed (isolated molecules, 298.15 K, machine-learned potential, ±0.4 kcal/mol)

COC(C)=N:

bond  radicals formed     enthalpy of homolysis (kcal/mol)
C-H   [CH2]OC(C)=N + [H]  99.1
N-H   COC(C)=[N] + [H]    98.2
C-O   C[O] + C[C]=N       98.2
C-H   [CH2]C(=N)OC + [H]  96.2
C-C   CO[C]=N + [CH3]     95.3
C-O   [CH3] + CC(=N)[O]   78.3

COCC(=N)CCCO:

bond  radicals formed          enthalpy of homolysis (kcal/mol)
O-H   COCC(=N)CCC[O] + [H]     107.2
C-H   COCC(=N)C[CH]CO + [H]    98.7
C-O   [CH2]CCC(=N)COC + [OH]   97.5
C-H   [CH2]OCC(=N)CCCO + [H]   97.1
N-H   COCC(=[N])CCCO + [H]     93.1
C-C   COC[C]=N + [CH2]CCO      93.1
C-H   COCC(=N)[CH]CCO + [H]    92.3
C-H   COCC(=N)CC[CH]O + [H]    92.1
C-C   [CH2]CC(=N)COC + [CH2]O  89.7
C-C   [CH2]OC + N=[C]CCCO      86.9
C-O   [CH3] + N=C(C[O])CCCO    84.6
C-H   CO[CH]C(=N)CCCO + [H]    84.1
C-C   [CH2]C(=N)COC + [CH2]CO  83.7
C-O   C[O] + [CH2]C(=N)CCCO    76.8

COCC(=N)SC:

bond  radicals formed       enthalpy of homolysis (kcal/mol)
C-H   [CH2]OCC(=N)SC + [H]  97.0
C-H   [CH2]SC(=N)COC + [H]  95.6
N-H   COCC(=[N])SC + [H]    93.8
C-H   CO[CH]C(=N)SC + [H]   86.5
C-C   [CH2]OC + CS[C]=N     83.8
C-O   [CH3] + CSC(=N)C[O]   83.7
C-O   C[O] + [CH2]C(=N)SC   78.1
C-S   COC[C]=N + C[S]       77.5
C-S   COCC(=N)[S] + [CH3]   76.2

COCC(C)=N:

bond  radicals formed      enthalpy of homolysis (kcal/mol)
C-H   [CH2]OCC(C)=N + [H]  96.9
C-H   [CH2]C(=N)COC + [H]  93.4
N-H   COCC(C)=[N] + [H]    91.5
C-C   COC[C]=N + [CH3]     91.0
C-H   CO[CH]C(C)=N + [H]   85.3
C-C   [CH2]OC + C[C]=N     85.0
C-O   [CH3] + CC(=N)C[O]   84.1
C-O   C[O] + [CH2]C(C)=N   77.2